**Proton affinities of C=CCC(O)(COc1ccccc1)OC (calculated, isolated molecules, 298.15 K, from a machine-learned potential, ±0.6 kcal/mol)**

ion formed	atom	proton affinity (kcal/mol)
C=CCC(O)(COc1ccccc1)[OH+]C	O	204.5
C=CCC(O)(C[OH+]c1ccccc1)OC	O	201.5